Calculated tautomeric equilibria (gas phase, 298.15 K, machine-learned potential, ±0.4 kcal/mol):

tautomer A,tautomer B,ΔH (A to B) (kcal/mol),ΔG (A to B) (kcal/mol)
C#CC=C(O)C(C)=O,C#CCC(=O)C(C)=O,1.9,0.9
C#CC=C(O)C(=C)O,C#CCC(=O)C(C)=O,-11.1,-12.3
C#CCC(=O)C(=C)O,C#CCC(=O)C(C)=O,-4.9,-6.1
C#CC=C(O)C=C(O)O,C#CCC(=O)CC(=O)O,-17.7,-18.5
C#CCC(O)=CC(=O)O,C#CCC(=O)CC(=O)O,2.6,1.6
C#CC=C(O)CC(=O)O,C#CCC(=O)CC(=O)O,-3.7,-4.2
C#CCC(=O)C=C(O)O,C#CCC(=O)CC(=O)O,-4.2,-5.3
C#CCC(O)=CC(=C)O,C#CCC(=O)CC(C)=O,-16.4,-17.4
C#CC=C(O)C=C(C)O,C#CCC(=O)CC(C)=O,-5.5,-6.6
C#CC=C(O)CC(C)=O,C#CCC(=O)CC(C)=O,-3.6,-4.2
C#CC=C(O)CC(=C)O,C#CCC(=O)CC(C)=O,-14.6,-15.6
C#CCC(O)=CC1CC1,C#CCC(=O)CC1CC1,-8.2,-8.4
C#CC=C(O)CC1CC1,C#CCC(=O)CC1CC1,-2.4,-2.7
C#CCC(O)=CCN,C#CCC(=O)CCN,-6.4,-7.1
C#CC=C(O)CCN,C#CCC(=O)CCN,-2.7,-3.6
C#CC=C(O)CSC,C#CCC(=O)CSC,-3.8,-4.0
C#CCC(O)=CSC,C#CCC(=O)CSC,-5.9,-6.1